Calculated bond dissociation enthalpy by substituent (isolated molecules, 298.15 K, ±2 kJ/mol)

| substituent | molecule | product | bond dissociation enthalpy (kJ/mol) |
| --- | --- | --- | --- |
| cyclopropyl | CC(=O)c1ncccc1C1CC1 | CC(=O)c1nc[c]cc1C1CC1 + [H] | 473.1 |
| benzyl | CC(=O)c1ncccc1Cc1ccccc1 | CC(=O)c1nc[c]cc1Cc1ccccc1 + [H] | 472.8 |
| methyl | CC(=O)c1ncccc1C | CC(=O)c1nc[c]cc1C + [H] | 473.4 |
| carbamoyl | CC(=O)c1ncccc1C(N)=O | CC(=O)c1nc[c]cc1C(N)=O + [H] | 475.4 |
| cyano | CC(=O)c1ncccc1C#N | CC(=O)c1nc[c]cc1C#N + [H] | 477.8 |
| isopropyl | CC(=O)c1ncccc1C(C)C | CC(=O)c1nc[c]cc1C(C)C + [H] | 472.6 |
| carboxy | CC(=O)c1ncccc1C(=O)O | CC(=O)c1nc[c]cc1C(=O)O + [H] | 476.2 |
| ethyl | CCc1cccnc1C(C)=O | CCc1c[c]cnc1C(C)=O + [H] | 473.3 |
| aminomethyl | CC(=O)c1ncccc1CN | CC(=O)c1nc[c]cc1CN + [H] | 473.4 |
| acetyl | CC(=O)c1cccnc1C(C)=O | CC(=O)c1c[c]cnc1C(C)=O + [H] | 475.4 |
| methylthio | CSc1cccnc1C(C)=O | CSc1c[c]cnc1C(C)=O + [H] | 473.3 |
| formyl | CC(=O)c1ncccc1C=O | CC(=O)c1nc[c]cc1C=O + [H] | 475.6 |
| acetoxy | CC(=O)Oc1cccnc1C(C)=O | CC(=O)Oc1c[c]cnc1C(C)=O + [H] | 474.2 |
| mercapto | CC(=O)c1ncccc1S | CC(=O)c1nc[c]cc1S + [H] | 474.1 |
| methoxycarbonyl | COC(=O)c1cccnc1C(C)=O | COC(=O)c1c[c]cnc1C(C)=O + [H] | 476.2 |
| phenyl | CC(=O)c1ncccc1-c1ccccc1 | CC(=O)c1nc[c]cc1-c1ccccc1 + [H] | 473.8 |
| ethynyl | C#Cc1cccnc1C(C)=O | C#Cc1c[c]cnc1C(C)=O + [H] | 475.1 |
| nitro | CC(=O)c1ncccc1[N+](=O)[O-] | CC(=O)c1nc[c]cc1[N+](=O)[O-] + [H] | 478.3 |
| bromo | CC(=O)c1ncccc1Br | CC(=O)c1nc[c]cc1Br + [H] | 474.5 |
| vinyl | C=Cc1cccnc1C(C)=O | C=Cc1c[c]cnc1C(C)=O + [H] | 473.8 |

| substituent | molecule | product | bond dissociation enthalpy (kJ/mol) |
| --- | --- | --- | --- |
| H | Cc1cccc(C=[N+]=[N-])c1 | [CH3] + [N-]=[N+]=Cc1c[c]ccc1 | 431.9 |
| tert-butyl | CC(C)(C)Cc1cccc(C=[N+]=[N-])c1 | [CH2]C(C)(C)C + [N-]=[N+]=Cc1c[c]ccc1 | 434.0 |
| ethyl | CCCc1cccc(C=[N+]=[N-])c1 | [CH2]CC + [N-]=[N+]=Cc1c[c]ccc1 | 430.5 |
| cyano | N#CCc1cccc(C=[N+]=[N-])c1 | [CH2]C#N + [N-]=[N+]=Cc1c[c]ccc1 | 395.8 |
| methoxycarbonyl | COC(=O)Cc1cccc(C=[N+]=[N-])c1 | [CH2]C(=O)OC + [N-]=[N+]=Cc1c[c]ccc1 | 411.7 |
| methoxy | COCc1cccc(C=[N+]=[N-])c1 | [CH2]OC + [N-]=[N+]=Cc1c[c]ccc1 | 414.5 |
| ethynyl | C#CCc1cccc(C=[N+]=[N-])c1 | C#C[CH2] + [N-]=[N+]=Cc1c[c]ccc1 | 378.6 |
| methylsulfonyl | CS(=O)(=O)Cc1cccc(C=[N+]=[N-])c1 | [CH2]S(C)(=O)=O + [N-]=[N+]=Cc1c[c]ccc1 | 447.7 |